## Acidities, computed (gas phase, 298.15 K, ±0.5 kcal/mol)

### O=[N+]([O-])c1noc(S)n1

ion formed: atom, deprotonation enthalpy (kcal/mol)
O=[N+]([O-])c1noc([S-])n1: S, 306.7

### CC(C)c1nc2ccc(S)cc2[nH]1

CC(C)c1nc2ccc(S)cc2[n-]1: N, 335.8
CC(C)c1nc2ccc([S-])cc2[nH]1: S, 340.1